# Reaction thermochemistry, calculated (isolated molecules, 298.15 K, ±0.03 eV)

{"reaction": "O=[N+]([O-])OCC=CCO + Cl → O=[N+]([O-])OCC(Cl)CCO", "heat_of_reaction_ev": -0.672}
{"reaction": "O=[N+]([O-])OCC=CCO + Cl → O=[N+]([O-])OCCC(Cl)CO", "heat_of_reaction_ev": -0.791}
{"reaction": "O=[N+]([O-])OCC=CCO + ClCl → O=[N+]([O-])OC(Cl)C=CCO + Cl", "heat_of_reaction_ev": -1.227}
{"reaction": "O=[N+]([O-])OCC=CCO + C → CC=CCO[N+](=O)[O-] + CO", "heat_of_reaction_ev": 0.178}
{"reaction": "O=[N+]([O-])OCC=CCO + C=CC=C → O=[N+]([O-])OCC1CC=CCC1CO", "heat_of_reaction_ev": -1.787}
{"reaction": "O=[N+]([O-])OCC=CCO + O → O=[N+]([O-])OCC(O)CCO", "heat_of_reaction_ev": -0.570}
{"reaction": "O=[N+]([O-])OCC=CCO + [H][H] → O=[N+]([O-])OCCCCO", "heat_of_reaction_ev": -1.314}
{"reaction": "O=[N+]([O-])OCC=CCO + Br → O=[N+]([O-])OCCC(Br)CO", "heat_of_reaction_ev": -0.858}
{"reaction": "O=[N+]([O-])CCCCl + C → CCCl + CC[N+](=O)[O-]", "heat_of_reaction_ev": 0.103}
{"reaction": "O=[N+]([O-])CCCCl + 3 [H][H] → NCCCCl + 2 O", "heat_of_reaction_ev": -4.476}
{"reaction": "O=[N+]([O-])CCCCl + C → CCC[N+](=O)[O-] + CCl", "heat_of_reaction_ev": 0.169}
{"reaction": "O=[N+]([O-])CCCCl + ClCl → O=[N+]([O-])C(Cl)CCCl + Cl", "heat_of_reaction_ev": -1.063}
{"reaction": "O=[N+]([O-])CCCCl + ClCl → O=[N+]([O-])CCC(Cl)Cl + Cl", "heat_of_reaction_ev": -1.115}
{"reaction": "O=[N+]([O-])CCCCl + O → O=[N+]([O-])CCCO + Cl", "heat_of_reaction_ev": 0.234}
{"reaction": "O=[N+]([O-])CCCCl → C=CC[N+](=O)[O-] + Cl", "heat_of_reaction_ev": 0.704}
{"reaction": "CO[SiH2][N+](=O)[O-] + ClCl → O=[N+]([O-])[SiH2]OCCl + Cl", "heat_of_reaction_ev": -1.301}
{"reaction": "OCC=NCBr + [H][H] → OCCNCBr", "heat_of_reaction_ev": -1.150}
{"reaction": "OCC=NCBr + ClCl → OC(Cl)C=NCBr + Cl", "heat_of_reaction_ev": -1.384}
{"reaction": "OCC=NCBr + C → C=NCBr + CCO", "heat_of_reaction_ev": 0.418}
{"reaction": "OCC=NCBr + C → CC=NCBr + CO", "heat_of_reaction_ev": 0.262}
{"reaction": "OCC=NCBr + Cl → OCC=NCCl + Br", "heat_of_reaction_ev": 0.090}
{"reaction": "OCC=NCBr + ClCl → OCC=NC(Cl)Br + Cl", "heat_of_reaction_ev": -1.119}
{"reaction": "OCC=NCBr + N → NCN=CCO + Br", "heat_of_reaction_ev": 0.022}
{"reaction": "OCC=NCBr → O=CC=NCBr + [H][H]", "heat_of_reaction_ev": 0.915}
{"reaction": "C#CN1CCC(C=C)C1 + BrBr → C#CN1CCC(C(Br)CBr)C1", "heat_of_reaction_ev": -1.261}
{"reaction": "C#CN1CCC(C=C)C1 + Br → C#CN1CCC(CCBr)C1", "heat_of_reaction_ev": -0.733}
{"reaction": "C#CN1CCC(C=C)C1 + Cl → C#CN1CCC(C(C)Cl)C1", "heat_of_reaction_ev": -0.766}
{"reaction": "C#CN1CCC(C=C)C1 + ClCl → C#CN1CCC(C=C)C1Cl + Cl", "heat_of_reaction_ev": -1.470}
{"reaction": "C#CN1CCC(C=C)C1 + ClCl → C#CN1CC(Cl)C(C=C)C1 + Cl", "heat_of_reaction_ev": -1.277}
{"reaction": "C#CN1CCC(C=C)C1 + C=CC=C → C#CN1CCC(C2CC=CCC2)C1", "heat_of_reaction_ev": -1.727}
{"reaction": "C#CN1CCC(C=C)C1 + [H][H] → C=CC1CCN(C=C)C1", "heat_of_reaction_ev": -2.051}
{"reaction": "C#CN1CCC(C=C)C1 + Cl → C#CN1CCC(CCCl)C1", "heat_of_reaction_ev": -0.636}
{"reaction": "CC(=O)OC(C)CF + C → CC + CC(CF)OC=O", "heat_of_reaction_ev": 0.440}
{"reaction": "CC(=O)OC(C)CF + ClCl → CC(=O)OC(CF)CCl + Cl", "heat_of_reaction_ev": -1.157}
{"reaction": "CC(=O)OC(C)CF + O → CC(=O)O + CC(O)CF", "heat_of_reaction_ev": 0.084}
{"reaction": "CC(=O)OC(C)CF + ClCl → CC(CF)OC(=O)CCl + Cl", "heat_of_reaction_ev": -0.989}
{"reaction": "CN(CF)N=O + ClCl → O=NN(CF)CCl + Cl", "heat_of_reaction_ev": -1.151}
{"reaction": "CN(CF)N=O + ClCl → CN(N=O)C(F)Cl + Cl", "heat_of_reaction_ev": -1.238}
{"reaction": "O=C(CBr)C[N+](=O)[O-] + ClCl → O=C(C[N+](=O)[O-])C(Cl)Br + Cl", "heat_of_reaction_ev": -1.018}
{"reaction": "O=C(CBr)C[N+](=O)[O-] + CO → COC(O)(CBr)C[N+](=O)[O-]", "heat_of_reaction_ev": -0.672}
{"reaction": "O=C(CBr)C[N+](=O)[O-] + [H][H] → O=[N+]([O-])CC(O)CBr", "heat_of_reaction_ev": -0.954}
{"reaction": "O=C(CBr)C[N+](=O)[O-] + ClCl → O=C(CBr)C(Cl)[N+](=O)[O-] + Cl", "heat_of_reaction_ev": -0.894}
{"reaction": "O=C(CBr)C[N+](=O)[O-] + CN → CN=C(CBr)C[N+](=O)[O-] + O", "heat_of_reaction_ev": -0.200}
{"reaction": "O=C(CBr)C[N+](=O)[O-] + NO → O=[N+]([O-])CC(CBr)=NO + O", "heat_of_reaction_ev": -0.618}
{"reaction": "O=C(CBr)C[N+](=O)[O-] + N → NCC(=O)C[N+](=O)[O-] + Br", "heat_of_reaction_ev": 0.059}
{"reaction": "O=C(CBr)C[N+](=O)[O-] + C → CC[N+](=O)[O-] + O=CCBr", "heat_of_reaction_ev": 0.156}
{"reaction": "N#CC1CCN(CO)C1 + ClCl → N#CC1CCN(CO)C1Cl + Cl", "heat_of_reaction_ev": -1.566}
{"reaction": "N#CC1CCN(CO)C1 + ClCl → N#CC1CC(Cl)N(CO)C1 + Cl", "heat_of_reaction_ev": -1.525}
{"reaction": "N#CC1CCN(CO)C1 + C → C#N + CC1CCN(CO)C1", "heat_of_reaction_ev": 0.392}
{"reaction": "N#CC1CCN(CO)C1 → N#CC1CCN(C=O)C1 + [H][H]", "heat_of_reaction_ev": 0.103}
{"reaction": "N#CC1CCN(CO)C1 + O → NC(=O)C1CCN(CO)C1", "heat_of_reaction_ev": -0.834}
{"reaction": "CC(=O)COS(C)(=O)=O + O → CC(O)(O)COS(C)(=O)=O", "heat_of_reaction_ev": -0.316}
{"reaction": "CC(=O)COS(C)(=O)=O + O → CC(=O)CO + CS(=O)(=O)O", "heat_of_reaction_ev": 0.050}
{"reaction": "CC(=O)COS(C)(=O)=O + C#N → CC(O)(C#N)COS(C)(=O)=O", "heat_of_reaction_ev": -0.537}
{"reaction": "CC(=O)COS(C)(=O)=O + ClCl → CC(=O)C(Cl)OS(C)(=O)=O + Cl", "heat_of_reaction_ev": -1.112}
{"reaction": "CC(=O)COS(C)(=O)=O + [H][H] → CC(O)COS(C)(=O)=O", "heat_of_reaction_ev": -0.744}
{"reaction": "CC(=O)COS(C)(=O)=O + C → CC(C)=O + COS(C)(=O)=O", "heat_of_reaction_ev": 0.142}
{"reaction": "CC(=O)COS(C)(=O)=O + CO → COC(C)(O)COS(C)(=O)=O", "heat_of_reaction_ev": -0.497}
{"reaction": "CC(=O)COS(C)(=O)=O + ClCl → CC(=O)COS(=O)(=O)CCl + Cl", "heat_of_reaction_ev": -0.917}
{"reaction": "C#CCNS(=O)(=O)CN + ClCl → C#CC(Cl)NS(=O)(=O)CN + Cl", "heat_of_reaction_ev": -1.197}
{"reaction": "C#CCNS(=O)(=O)CN + C → C#CC + CNS(=O)(=O)CN", "heat_of_reaction_ev": 0.041}
{"reaction": "C#CCNS(=O)(=O)CN + [H][H] → C=CCNS(=O)(=O)CN", "heat_of_reaction_ev": -1.848}
{"reaction": "C#CCNS(=O)(=O)CN + ClCl → C#CCNS(=O)(=O)C(N)Cl + Cl", "heat_of_reaction_ev": -1.152}
{"reaction": "C#CCNS(=O)(=O)CN + C → C#C + CCNS(=O)(=O)CN", "heat_of_reaction_ev": 0.141}